Bond strengths (computed, gas phase, 298.15 K, from a machine-learned potential, ±0.5 kcal/mol):

CN(C)c1cccc(-c2cccs2)c1:

bond	radicals formed	bond dissociation enthalpy (kcal/mol)
C-N	[CH3] + C[N]c1cccc(-c2cccs2)c1	70.1
C-N	C[N]C + [c]1cccc(-c2cccs2)c1	94.8
C-C	CN(C)c1c[c]ccc1 + [c]1cccs1	123.4
C-H	[CH2]N(C)c1cccc(-c2cccs2)c1 + [H]	90.1
C-H	CN(C)c1[c]ccc(-c2cccs2)c1 + [H]	111.6
C-H	CN(C)c1c[c]cc(-c2cccs2)c1 + [H]	112.2
C-H	CN(C)c1cc[c]c(-c2cccs2)c1 + [H]	113.8
C-H	CN(C)c1cccc(-c2[c]ccs2)c1 + [H]	115.1
C-H	CN(C)c1cccc(-c2c[c]cs2)c1 + [H]	115.2
C-H	CN(C)c1cccc(-c2cc[c]s2)c1 + [H]	117.5
C-H	CN(C)c1[c]c(-c2cccs2)ccc1 + [H]	111.2

CN(C)c1cccc(CN)c1:

bond	radicals formed	bond dissociation enthalpy (kcal/mol)
C-N	[CH3] + C[N]c1cccc(CN)c1	69.5
C-N	C[N]C + NCc1c[c]ccc1	94.3
C-C	CN(C)c1c[c]ccc1 + [CH2]N	94.8
C-N	[CH2]c1cccc(N(C)C)c1 + [NH2]	73.4
C-H	[CH2]N(C)c1cccc(CN)c1 + [H]	89.9
C-H	CN(C)c1[c]ccc(CN)c1 + [H]	111.3
C-H	CN(C)c1c[c]cc(CN)c1 + [H]	112.0
C-H	CN(C)c1cc[c]c(CN)c1 + [H]	113.6
C-H	CN(C)c1cccc([CH]N)c1 + [H]	80.7
N-H	CN(C)c1cccc(C[NH])c1 + [H]	99.7
C-H	CN(C)c1[c]c(CN)ccc1 + [H]	111.1

CN(C)c1cccc(CO)c1:

bond	radicals formed	bond dissociation enthalpy (kcal/mol)
C-N	[CH3] + C[N]c1cccc(CO)c1	69.9
C-N	C[N]C + OCc1c[c]ccc1	94.6
C-C	CN(C)c1c[c]ccc1 + [CH2]O	99.0
C-O	[CH2]c1cccc(N(C)C)c1 + [OH]	81.9
C-H	[CH2]N(C)c1cccc(CO)c1 + [H]	90.2
C-H	CN(C)c1[c]ccc(CO)c1 + [H]	111.4
C-H	CN(C)c1c[c]cc(CO)c1 + [H]	112.2
C-H	CN(C)c1cc[c]c(CO)c1 + [H]	113.8
C-H	CN(C)c1cccc([CH]O)c1 + [H]	83.7
O-H	CN(C)c1cccc(C[O])c1 + [H]	104.7
C-H	CN(C)c1[c]c(CO)ccc1 + [H]	111.5

CN(C)c1cccc(Cl)c1:

bond	radicals formed	bond dissociation enthalpy (kcal/mol)
C-N	[CH3] + C[N]c1cccc(Cl)c1	70.5
C-N	C[N]C + Clc1c[c]ccc1	95.1
C-Cl	CN(C)c1c[c]ccc1 + [Cl]	97.1
C-H	[CH2]N(C)c1cccc(Cl)c1 + [H]	90.4
C-H	CN(C)c1[c]ccc(Cl)c1 + [H]	111.9
C-H	CN(C)c1c[c]cc(Cl)c1 + [H]	112.4
C-H	CN(C)c1cc[c]c(Cl)c1 + [H]	115.6
C-H	CN(C)c1[c]c(Cl)ccc1 + [H]	113.0

CN(C)c1cccc(N)c1:

bond	radicals formed	bond dissociation enthalpy (kcal/mol)
C-N	[CH3] + C[N]c1cccc(N)c1	69.5
C-N	C[N]C + Nc1c[c]ccc1	94.1
C-N	CN(C)c1c[c]ccc1 + [NH2]	103.6
C-H	[CH2]N(C)c1cccc(N)c1 + [H]	89.8
C-H	CN(C)c1[c]ccc(N)c1 + [H]	112.2
C-H	CN(C)c1c[c]cc(N)c1 + [H]	112.1
C-H	CN(C)c1cc[c]c(N)c1 + [H]	114.3
N-H	CN(C)c1cccc([NH])c1 + [H]	90.6
C-H	CN(C)c1[c]c(N)ccc1 + [H]	112.0

CN(C)c1cccc(S)c1:

bond	radicals formed	bond dissociation enthalpy (kcal/mol)
C-N	[CH3] + C[N]c1cccc(S)c1	70.2
C-N	C[N]C + Sc1c[c]ccc1	94.7
C-S	CN(C)c1c[c]ccc1 + [SH]	87.6
C-H	[CH2]N(C)c1cccc(S)c1 + [H]	90.2
C-H	CN(C)c1[c]ccc(S)c1 + [H]	111.9
C-H	CN(C)c1c[c]cc(S)c1 + [H]	112.1
C-H	CN(C)c1cc[c]c(S)c1 + [H]	114.0
S-H	CN(C)c1cccc([S])c1 + [H]	80.2
C-H	CN(C)c1[c]c(S)ccc1 + [H]	111.5

COC(=O)c1cccc(B(O)O)c1:

bond	radicals formed	bond dissociation enthalpy (kcal/mol)
C-O	[CH3] + [O]C(=O)c1cccc(B(O)O)c1	87.9
C-O	C[O] + O=[C]c1cccc(B(O)O)c1	100.8
C-C	CO[C]=O + OB(O)c1c[c]ccc1	108.0
C-B	COC(=O)c1c[c]ccc1 + O[B]O	118.1
B-O	COC(=O)c1cccc([B]O)c1 + [OH]	149.0
C-H	[CH2]OC(=O)c1cccc(B(O)O)c1 + [H]	99.3
C-H	COC(=O)c1[c]ccc(B(O)O)c1 + [H]	113.6
C-H	COC(=O)c1c[c]cc(B(O)O)c1 + [H]	112.7
C-H	COC(=O)c1cc[c]c(B(O)O)c1 + [H]	111.0
O-H	COC(=O)c1cccc(B([O])O)c1 + [H]	115.7
C-H	COC(=O)c1[c]c(B(O)O)ccc1 + [H]	111.5

COC(=O)c1cccc(C#N)c1:

bond	radicals formed	bond dissociation enthalpy (kcal/mol)
C-O	[CH3] + N#Cc1cccc(C([O])=O)c1	89.2
C-O	C[O] + N#Cc1cccc([C]=O)c1	101.7
C-C	CO[C]=O + N#Cc1c[c]ccc1	107.7
C-C	COC(=O)c1c[c]ccc1 + [C]#N	133.2
C-H	[CH2]OC(=O)c1cccc(C#N)c1 + [H]	99.6
C-H	COC(=O)c1[c]ccc(C#N)c1 + [H]	114.4
C-H	COC(=O)c1c[c]cc(C#N)c1 + [H]	113.7
C-H	COC(=O)c1cc[c]c(C#N)c1 + [H]	114.7
C-H	COC(=O)c1[c]c(C#N)ccc1 + [H]	115.6